# Computed enthalpies of isomers of C17H21ClN2S (isolated molecules, 298.15 K, machine-learned potential, ±1.3 kJ/mol)

isomer	enthalpy above the lowest of these (kJ/mol)
Clc1ccc2sccc2c1CCN[C@@H]1CC[C@H]2CCN[C@@H]21	50
Clc1ccc2sccc2c1CCN[C@@H]1CC[C@@H]2CCN[C@H]21	48
Clc1ccc2sccc2c1CCN[C@@H]1CC[C@H]2CCN[C@H]21	8
Clc1ccc2sccc2c1CCN[C@@H]1CC[C@@H]2CCN[C@@H]21	0